Reaction thermochemistry, calculated (gas phase, 298.15 K, ±0.7 kcal/mol):

| reaction | ΔH (kcal/mol) | ΔG (kcal/mol) |
| --- | --- | --- |
| O=C(OCCl)c1cccc(O)c1 + water, O = O=C(O)c1cccc(O)c1 + OCCl | 0.7 | -1.0 |
| O=C(OCCl)c1cccc(O)c1 + nitric acid, O[N+](=O)[O-] = O=C(OCCl)c1cc(O)cc([N+](=O)[O-])c1 + water, O | -28.5 | -27.0 |
| O=C(OCCl)c1cccc(O)c1 + chlorine, ClCl = O=C(OC(Cl)Cl)c1cccc(O)c1 + hydrogen chloride, Cl | -25.4 | -24.8 |
| O=C(OCCl)c1cccc(O)c1 + water, O = O=C(OCO)c1cccc(O)c1 + hydrogen chloride, Cl | -2.7 | -1.9 |
| O=C(OCCl)c1cccc(S)c1 + methane, C = Cc1cccc(S)c1 + O=COCCl | 10.3 | 7.0 |
| O=C(OCCl)c1cccc(S)c1 + chlorine, ClCl = O=C(OC(Cl)Cl)c1cccc(S)c1 + hydrogen chloride, Cl | -26.7 | -25.7 |
| O=C(OCCl)c1cccc(S)c1 + water, O = O=C(OCO)c1cccc(S)c1 + hydrogen chloride, Cl | -4.1 | -2.9 |
| O=C(OCCl)c1cccc(S)c1 + chlorine, ClCl = O=C(OCCl)c1cc(S)cc(Cl)c1 + hydrogen chloride, Cl | -29.5 | -28.7 |
| O=C(OCCl)c1ccccc1 + nitric acid, O[N+](=O)[O-] = O=C(OCCl)c1ccccc1[N+](=O)[O-] + water, O | -24.5 | -22.5 |
| O=C(OCCl)c1ccccc1 + chlorine, ClCl = O=C(OC(Cl)Cl)c1ccccc1 + hydrogen chloride, Cl | -26.8 | -25.9 |
| O=C(OCCl)c1ccccc1 + nitric acid, O[N+](=O)[O-] = O=C(OCCl)c1cccc([N+](=O)[O-])c1 + water, O | -30.3 | -28.4 |
| O=C(OCCl)c1ccccc1 + chlorine, ClCl = O=C(OCCl)c1cccc(Cl)c1 + hydrogen chloride, Cl | -28.6 | -28.1 |